# Electron affinities of radicals, computed (isolated molecules, 298.15 K, ±0.03 eV)

radical	anion	electron affinity (eV)
CN(C)C1=NN=N[N]1	CN(C)c1nnn[n-]1	2.994
CN(C)c1nnnc2ccc(F)c(C([N]B(O)O)C3CCCC3)c12	CN(C)c1nnnc2ccc(F)c(C([N-]B(O)O)C3CCCC3)c12	2.698
CN(C)c1nnnc2ccc(F)c(C(NB([O])O)C3CCCC3)c12	CN(C)c1nnnc2ccc(F)c(C(NB([O-])O)C3CCCC3)c12	3.544